## Computed bond dissociation enthalpies (gas phase, 298.15 K, ±0.02 eV)

### OCc1cc(O)ccc1Br

bond	radicals formed	bond dissociation enthalpy (eV)
C-O	hydroxyl radical, [OH] + [CH2]c1cc(O)ccc1Br	3.558
C-C	[CH2]O + Oc1c[c]c(Br)cc1	4.393
C-O	OCc1c[c]ccc1Br + hydroxyl radical, [OH]	4.851
C-Br	OCc1[c]ccc(O)c1 + bromine atom, [Br]	3.608
O-H	[O]Cc1cc(O)ccc1Br + hydrogen atom, [H]	4.539
C-H	O[CH]c1cc(O)ccc1Br + hydrogen atom, [H]	3.602
C-H	OCc1[c]c(O)ccc1Br + hydrogen atom, [H]	4.959
O-H	[O]c1ccc(Br)c(CO)c1 + hydrogen atom, [H]	3.801
C-H	OCc1cc(O)[c]cc1Br + hydrogen atom, [H]	4.943
C-H	OCc1cc(O)c[c]c1Br + hydrogen atom, [H]	4.942

### CCc1ccc(C(=O)O)cc1

bond	radicals formed	bond dissociation enthalpy (eV)
C-C	methyl radical, [CH3] + [CH2]c1ccc(C(=O)O)cc1	3.340
C-C	ethyl radical, [CH2]C + O=C(O)c1cc[c]cc1	4.456
C-C	CCc1cc[c]cc1 + O=[C]O	4.665
C-O	CCc1ccc([C]=O)cc1 + hydroxyl radical, [OH]	4.746
C-H	[CH2]Cc1ccc(C(=O)O)cc1 + hydrogen atom, [H]	4.418
C-H	C[CH]c1ccc(C(=O)O)cc1 + hydrogen atom, [H]	3.759
C-H	CCc1[c]cc(C(=O)O)cc1 + hydrogen atom, [H]	4.897
C-H	CCc1c[c]c(C(=O)O)cc1 + hydrogen atom, [H]	4.928
O-H	CCc1ccc(C([O])=O)cc1 + hydrogen atom, [H]	4.738

### CC(C)CN(C)C(=O)CC1CO1

bond	radicals formed	bond dissociation enthalpy (eV)
C-C	methyl radical, [CH3] + C[CH]CN(C)C(=O)CC1CO1	3.862
C-C	isopropyl radical, C[CH]C + [CH2]N(C)C(=O)CC1CO1	3.502
C-N	[CH2]C(C)C + C[N]C(=O)CC1CO1	3.947
C-N	CC(C)C[N]C(=O)CC1CO1 + methyl radical, [CH3]	3.863
C-N	C[N]CC(C)C + O=[C]CC1CO1	3.968
C-C	CC(C)CN(C)[C]=O + [CH2]C1CO1	3.597
C-C	[CH2]C(=O)N(C)CC(C)C + [CH]1CO1	4.036
C-H	[CH2]C(C)CN(C)C(=O)CC1CO1 + hydrogen atom, [H]	4.435
C-H	C[C](C)CN(C)C(=O)CC1CO1 + hydrogen atom, [H]	4.198
C-H	CC(C)[CH]N(C)C(=O)CC1CO1 + hydrogen atom, [H]	4.099
C-H	[CH2]N(CC(C)C)C(=O)CC1CO1 + hydrogen atom, [H]	3.991
C-H	CC(C)CN(C)C(=O)[CH]C1CO1 + hydrogen atom, [H]	4.061
C-H	CC(C)CN(C)C(=O)C[C]1CO1 + hydrogen atom, [H]	4.438
C-H	CC(C)CN(C)C(=O)CC1[CH]O1 + hydrogen atom, [H]	4.517